Computed tautomeric equilibria (isolated molecules, 298.15 K, machine-learned potential, ±1.7 kJ/mol)

tautomer A: tautomer B, ΔH (A to B) (kJ/mol), ΔG (A to B) (kJ/mol)
- CN(CS)C(O)=CC#N: CN(CS)C(=O)CC#N, -52.0, -53.9
- CN(CS)C(O)=CCN: CN(CS)C(=O)CCN, -76.0, -78.7
- CN(CS)C(O)=CF: CN(CS)C(=O)CF, -93.5, -95.2
- COCN(C)C(O)=CN: COCN(C)C(=O)CN, -91.6, -96.3
- COCN(C)C(O)C=N: COCN(C)C(=O)CN, -82.1, -88.2
- COCN(C)C(O)C=O: COCN(C)C(=O)CO, -77.0, -80.4
- COCN(C)C(O)=CO: COCN(C)C(=O)CO, -102.5, -105.4
- CSC=C(O)N(C)C: CSCC(=O)N(C)C, -98.2, -102.5